Conformers (computed, isolated molecules, atoms numbered as in the SMILES, hydrogens last, ±0.4 kJ/mol)

**NC[C@H]1CCC[C@H](S)[C@@H]1S**

conformer: shape | ΔE (kJ/mol)
1: H11-N1-C2-C3 -86°; N1-C2-C3-C4 -72°; C6-C7-S8-H23 160°; C7-C9-S10-H25 -76°; C2 on C3 equatorial; S8 on C7 axial; S10 on C9 equatorial | 0.0
2: H11-N1-C2-C3 157°; N1-C2-C3-C4 -71°; C6-C7-S8-H23 -52°; C7-C9-S10-H25 -62°; C2 on C3 equatorial; S8 on C7 axial; S10 on C9 equatorial | 2.0
3: H11-N1-C2-C3 -77°; N1-C2-C3-C4 59°; C6-C7-S8-H23 160°; C7-C9-S10-H25 -75°; C2 on C3 equatorial; S8 on C7 axial; S10 on C9 equatorial | 4.9
4: H11-N1-C2-C3 54°; N1-C2-C3-C4 -70°; C6-C7-S8-H23 -174°; C7-C9-S10-H25 55°; C2 on C3 equatorial; S8 on C7 axial; S10 on C9 equatorial | 6.1
5: H11-N1-C2-C3 -58°; N1-C2-C3-C4 150°; C6-C7-S8-H23 155°; C7-C9-S10-H25 -69°; C2 on C3 equatorial; S8 on C7 axial; S10 on C9 equatorial | 8.5

**NC[C@H]1CCC[C@@H](S)[C@H]1S**

1: H11-N1-C2-C3 80°; N1-C2-C3-C4 -177°; C6-C7-S8-H23 51°; C7-C9-S10-H25 -73°; C2 on C3 equatorial; S8 on C7 equatorial; S10 on C9 axial | 0.0
2: H11-N1-C2-C3 -66°; N1-C2-C3-C4 -176°; C6-C7-S8-H23 74°; C7-C9-S10-H25 -147°; C2 on C3 equatorial; S8 on C7 equatorial; S10 on C9 axial | 2.6
3: H11-N1-C2-C3 72°; N1-C2-C3-C4 68°; C6-C7-S8-H23 53°; C7-C9-S10-H25 -77°; C2 on C3 equatorial; S8 on C7 equatorial; S10 on C9 axial | 4.3
4: H11-N1-C2-C3 -52°; N1-C2-C3-C4 -178°; C6-C7-S8-H23 69°; C7-C9-S10-H25 78°; C2 on C3 equatorial; S8 on C7 equatorial; S10 on C9 axial | 4.7
5: H11-N1-C2-C3 -64°; N1-C2-C3-C4 67°; C6-C7-S8-H23 53°; C7-C9-S10-H25 -76°; C2 on C3 equatorial; S8 on C7 equatorial; S10 on C9 axial | 6.7

**COC(=O)c1cccc(CC(=O)c2cncnc2[N+](=O)[O-])c1OC**

1: C1-O2-C3-O4 -1°; O2-C3-C5-C6 -33°; C8-C9-C10-C11 85°; C9-C10-C11-O12 -119°; C10-C11-C13-C14 -117° | 0.0
2: C1-O2-C3-O4 2°; O2-C3-C5-C6 42°; C8-C9-C10-C11 -115°; C9-C10-C11-O12 -157°; C10-C11-C13-C14 -128° | 3.3
3: C1-O2-C3-O4 -1°; O2-C3-C5-C6 -32°; C8-C9-C10-C11 145°; C9-C10-C11-O12 134°; C10-C11-C13-C14 -18° | 9.2
4: C1-O2-C3-O4 -2°; O2-C3-C5-C6 154°; C8-C9-C10-C11 56°; C9-C10-C11-O12 -126°; C10-C11-C13-C14 32° | 11.8
5: C1-O2-C3-O4 1°; O2-C3-C5-C6 -144°; C8-C9-C10-C11 -102°; C9-C10-C11-O12 -115°; C10-C11-C13-C14 -130° | 16.3